# Electron affinities of radicals (calculated, gas phase, 298.15 K, from a machine-learned potential, ±0.5 kcal/mol)

radical               anion                  electron affinity (kcal/mol)
CC[N]C(=O)C(N)C(C)C   CC[N-]C(=O)C(N)C(C)C   66.3
CCNC(=O)[C](N)C(C)C   CCNC(=O)[C-](N)C(C)C   23.1
CCNC(=O)C([NH])C(C)C  CCNC(=O)C([NH-])C(C)C  37.3
[NH]C(=O)c1ccccc1Cl   [NH-]C(=O)c1ccccc1Cl   71.3